Enthalpies of homolysis of NC(=O)CC(CCO)N=O (computed, isolated molecules, 298.15 K, some bonds left out, from a machine-learned potential, ±2 kJ/mol)

bond,radicals formed,enthalpy of homolysis (kJ/mol)
C-N,[NH2] + O=[C]CC(CCO)N=O,421.6
C-C,[CH2]C(N)=O + O=N[CH]CCO,243.2
C-C,NC(=O)C[CH]N=O + [CH2]CO,257.5
C-C,[CH2]C(CC(N)=O)N=O + [CH2]O,364.7
C-O,[CH2]CC(CC(N)=O)N=O + [OH],401.0
C-N,NC(=O)C[CH]CCO + [N]=O,162.6
N-H,[NH]C(=O)CC(CCO)N=O + [H],481.8
C-H,NC(=O)[CH]C(CCO)N=O + [H],391.3
C-H,NC(=O)C[C](CCO)N=O + [H],283.9
C-H,NC(=O)CC([CH]CO)N=O + [H],409.4
C-H,NC(=O)CC(C[CH]O)N=O + [H],396.4
O-H,NC(=O)CC(CC[O])N=O + [H],441.7